Vibrations, computed (isolated molecules, harmonic)

**COC(=O)/N=C\C=C/[N+](=O)[O-], C5H6N2O4**

Frequencies (harmonic, cm-1): 15, 24, 43, 90, 145, 177, 184, 214, 312, 345, 389, 468, 573, 629, 662, 709, 785, 837, 856, 900, 935, 988, 989, 1060, 1110, 1187, 1222, 1262, 1287, 1365, 1392, 1420, 1480, 1498, 1509, 1596, 1664, 1697, 1786, 3070, 3154, 3176, 3188, 3225, 3253
Zero-point energy: 3.278 eV
Entropy at 298.15 K (vibrations below 60 cm^-1 counted as 60): 441.1 J/(mol K)
Rotational constants (GHz): 3.323, 0.439, 0.424

**COC(=O)/N=C\C=C\[N+](=O)[O-], C5H6N2O4**

Frequencies (harmonic, cm-1): 23, 41, 68, 127, 136, 152, 156, 209, 282, 349, 365, 455, 580, 612, 659, 717, 748, 854, 871, 905, 976, 984, 988, 1058, 1154, 1187, 1223, 1245, 1287, 1308, 1385, 1421, 1481, 1498, 1509, 1594, 1675, 1706, 1792, 3071, 3135, 3156, 3189, 3206, 3245
Zero-point energy: 3.272 eV
Entropy at 298.15 K (vibrations below 60 cm^-1 counted as 60): 442.5 J/(mol K)
Rotational constants (GHz): 2.445, 0.477, 0.432

**C1CC[C@]23CNCN[C@H]2CCC[C@]3(S[C@@H]2CN2)C1, C14H25N3S**

Frequencies (harmonic, cm-1): 35, 72, 112, 118, 142, 176, 186, 211, 232, 248, 272, 300, 320, 351, 358, 374, 386, 399, 423, 445, 450, 479, 492, 526, 550, 591, 649, 670, 694, 731, 782, 812, 826, 834, 863, 869, 875, 886, 894, 914, 918, 923, 932, 968, 976, 986, 1002, 1017, 1028, 1046, 1062, 1072, 1103, 1105, 1119, 1120, 1126, 1138, 1143, 1164, 1181, 1188, 1201, 1206, 1213, 1224, 1242, 1264, 1282, 1285, 1301, 1311, 1317, 1352, 1356, 1362, 1364, 1367, 1370, 1376, 1384, 1387, 1392, 1394, 1402, 1405, 1473, 1485, 1486, 1489, 1496, 1496, 1501, 1501, 1502, 1510, 1517, 1520, 2988, 3004, 3026, 3029, 3032, 3035, 3037, 3038, 3042, 3044, 3071, 3074, 3076, 3082, 3084, 3089, 3097, 3100, 3111, 3125, 3150, 3226, 3509, 3524, 3551
Zero-point energy: 10.584 eV
Entropy at 298.15 K (vibrations below 60 cm^-1 counted as 60): 519.7 J/(mol K)
Rotational constants (GHz): 0.511, 0.369, 0.315

**C1CC[C@]23CNCN[C@H]2CCC[C@@]3(S[C@@H]2CN2)C1, C14H25N3S**

Frequencies (harmonic, cm-1): 47, 72, 116, 121, 148, 181, 183, 219, 226, 250, 294, 315, 340, 353, 368, 379, 384, 405, 420, 448, 452, 487, 514, 528, 553, 576, 597, 654, 698, 714, 797, 803, 829, 839, 849, 861, 870, 888, 894, 912, 926, 932, 941, 950, 971, 978, 996, 1013, 1036, 1053, 1073, 1088, 1109, 1120, 1126, 1130, 1137, 1140, 1155, 1158, 1174, 1178, 1194, 1198, 1222, 1241, 1246, 1259, 1279, 1280, 1282, 1309, 1315, 1320, 1336, 1350, 1360, 1365, 1371, 1377, 1380, 1384, 1392, 1396, 1406, 1420, 1469, 1486, 1488, 1490, 1493, 1497, 1503, 1506, 1511, 1512, 1520, 1534, 2979, 2985, 3020, 3034, 3036, 3036, 3040, 3046, 3051, 3059, 3072, 3072, 3081, 3087, 3093, 3095, 3099, 3105, 3119, 3134, 3141, 3231, 3497, 3519, 3534
Zero-point energy: 10.590 eV
Entropy at 298.15 K (vibrations below 60 cm^-1 counted as 60): 517.2 J/(mol K)
Rotational constants (GHz): 0.706, 0.319, 0.266